Geometry, calculated (isolated molecules, Å, at the energy minimum)

38
C16H17N5
C -1.697 -1.893 0.076
C -0.504 1.462 -0.208
H 3.416 0.890 1.983
C -2.038 -0.537 -0.561
H -1.537 3.173 2.471
H 1.211 -2.229 0.052
H 0.161 2.753 2.188
H -0.996 -2.426 -0.568
C 2.521 0.293 1.874
H 0.973 3.044 -0.036
C -0.847 0.316 -0.907
C -0.785 3.008 1.704
H -1.876 1.292 1.261
H -1.028 -2.861 1.860
C 0.388 -0.123 2.551
H -0.667 3.939 1.153
H -2.726 0.006 0.091
C 0.202 -1.137 1.616
C 2.462 -0.722 0.924
N 1.508 0.591 2.690
C 0.694 -1.390 -3.829
C -0.006 -0.051 -1.989
N -1.265 1.957 0.825
C 1.288 -1.447 0.797
C -0.229 -1.145 -2.847
H -1.844 -1.346 2.159
N 1.815 -0.647 -4.019
C -1.126 -1.836 1.495
H -0.424 0.138 3.223
H -2.605 -0.726 -1.476
N 1.494 1.809 -1.554
H 3.313 -0.921 0.288
N 2.037 0.384 -3.255
H -2.608 -2.494 0.102
C 1.158 0.701 -2.268
H -1.099 -1.778 -2.751
C 0.688 2.160 -0.591
H 0.580 -2.210 -4.523
SMILES: CNc1cnc2nnccc2c1CCCc1cccnc1